# Geometry and vibrations (computed, isolated molecules, Å, at the energy minimum)

## CC(C)COc1cccc(C(C)C)c1, C13H20O

Vibrational wavenumbers, cm⁻¹: 29, 46, 50, 79, 121, 145, 172, 216, 232, 244, 247, 254, 270, 303, 321, 330, 402, 430, 466, 470, 505, 566, 600, 634, 714, 728, 800, 854, 868, 892, 898, 932, 934, 941, 957, 973, 974, 986, 996, 1013, 1084, 1095, 1100, 1140, 1169, 1172, 1178, 1195, 1213, 1225, 1283, 1293, 1298, 1337, 1352, 1356, 1380, 1383, 1401, 1408, 1418, 1420, 1432, 1479, 1492, 1495, 1497, 1498, 1509, 1511, 1512, 1519, 1521, 1534, 1644, 1649, 2989, 3029, 3030, 3030, 3033, 3034, 3036, 3049, 3100, 3102, 3105, 3108, 3115, 3117, 3118, 3131, 3176, 3192, 3206, 3208
Zero-point energy: 189.7 kcal/mol
Entropy at 298.15 K (vibrations below 60 cm^-1 counted as 60): 513.9 J/(mol K)
Rotational constants (GHz): 1.049, 0.351, 0.287

34
CC(C)COc1cccc(C(C)C)c1
C -1.982 -0.137 -3.761
C -2.471 0.167 -2.350
C -3.578 -0.791 -1.934
C -1.300 0.102 -1.392
O -1.744 0.516 -0.111
C -0.819 0.567 0.886
C -1.282 1.042 2.116
C -0.406 1.134 3.182
C 0.930 0.758 3.037
C 1.396 0.282 1.819
C 2.838 -0.139 1.657
C 3.539 0.652 0.555
C 2.951 -1.641 1.400
C 0.510 0.186 0.739
H -1.206 0.561 -4.076
H -2.802 -0.074 -4.474
H -1.571 -1.147 -3.816
H -2.858 1.189 -2.320
H -4.434 -0.704 -2.602
H -3.222 -1.823 -1.980
H -3.910 -0.592 -0.918
H -0.913 -0.923 -1.342
H -0.492 0.759 -1.730
H -2.319 1.332 2.205
H -0.762 1.503 4.133
H 1.609 0.838 3.876
H 3.341 0.081 2.602
H 4.592 0.375 0.494
H 3.086 0.450 -0.417
H 3.474 1.724 0.739
H 2.464 -1.909 0.461
H 2.476 -2.211 2.197
H 3.996 -1.942 1.333
H 0.869 -0.186 -0.209

## CC(C)COc1cccc(C(F)(F)F)c1, C11H13F3O

Vibrational wavenumbers, cm⁻¹: 11, 43, 46, 74, 128, 147, 170, 217, 238, 245, 253, 308, 326, 343, 391, 406, 442, 463, 508, 533, 584, 608, 653, 668, 712, 762, 809, 854, 876, 917, 920, 937, 944, 974, 995, 995, 1013, 1076, 1091, 1119, 1169, 1174, 1182, 1195, 1209, 1214, 1276, 1289, 1311, 1338, 1353, 1373, 1383, 1409, 1420, 1434, 1483, 1496, 1498, 1512, 1518, 1521, 1536, 1650, 1657, 2996, 3031, 3031, 3038, 3053, 3102, 3107, 3119, 3133, 3195, 3210, 3222, 3231
Zero-point energy: 139.9 kcal/mol
Entropy at 298.15 K (vibrations below 60 cm^-1 counted as 60): 504.5 J/(mol K)
Rotational constants (GHz): 1.053, 0.284, 0.238

28
CC(C)COc1cccc(C(F)(F)F)c1
C -1.284 1.637 -2.760
C -0.887 0.171 -2.661
C -1.988 -0.735 -3.195
C -0.576 -0.216 -1.230
O 0.521 0.569 -0.782
C 0.938 0.390 0.495
C 2.005 1.196 0.904
C 2.499 1.092 2.191
C 1.944 0.187 3.094
C 0.890 -0.607 2.677
C 0.314 -1.632 3.609
F 0.464 -1.288 4.891
F 0.905 -2.827 3.455
F -0.995 -1.823 3.398
C 0.375 -0.520 1.383
H -1.481 1.913 -3.795
H -0.502 2.286 -2.374
H -2.195 1.822 -2.185
H 0.022 0.010 -3.246
H -2.907 -0.601 -2.622
H -2.209 -0.497 -4.235
H -1.707 -1.786 -3.142
H -0.318 -1.278 -1.167
H -1.448 -0.032 -0.592
H 2.424 1.895 0.195
H 3.321 1.722 2.499
H 2.324 0.106 4.101
H -0.449 -1.152 1.095

## CC(C)COc1cccc(CN)c1, C11H17NO

Vibrational wavenumbers, cm⁻¹: 34, 46, 53, 88, 146, 148, 209, 216, 245, 252, 268, 274, 319, 402, 411, 436, 459, 506, 542, 600, 620, 706, 748, 795, 853, 854, 884, 900, 934, 941, 949, 973, 986, 994, 1013, 1021, 1065, 1084, 1109, 1169, 1176, 1176, 1193, 1201, 1215, 1286, 1287, 1299, 1335, 1339, 1357, 1381, 1407, 1418, 1427, 1433, 1480, 1495, 1498, 1511, 1514, 1517, 1520, 1532, 1646, 1649, 1659, 2994, 3000, 3030, 3030, 3036, 3050, 3056, 3101, 3106, 3117, 3133, 3177, 3193, 3209, 3223, 3502, 3592
Zero-point energy: 165.5 kcal/mol
Entropy at 298.15 K (vibrations below 60 cm^-1 counted as 60): 487.6 J/(mol K)
Rotational constants (GHz): 1.305, 0.402, 0.319

30
CC(C)COc1cccc(CN)c1
C -2.384 2.663 -1.034
C -1.422 2.669 0.146
C -0.567 3.930 0.151
C -0.516 1.455 0.120
O -1.324 0.293 0.205
C -0.697 -0.912 0.144
C -1.534 -2.031 0.184
C -0.983 -3.297 0.131
C 0.399 -3.466 0.038
C 1.230 -2.356 -0.005
C 2.722 -2.522 -0.138
N 3.438 -1.583 0.725
C 0.681 -1.071 0.051
H -2.999 1.766 -1.034
H -1.829 2.696 -1.974
H -3.038 3.533 -1.001
H -1.998 2.626 1.073
H 0.038 3.988 -0.755
H -1.196 4.819 0.187
H 0.105 3.957 1.009
H 0.062 1.438 -0.812
H 0.187 1.481 0.958
H -2.601 -1.879 0.263
H -1.631 -4.162 0.168
H 0.824 -4.460 0.003
H 3.017 -2.305 -1.167
H 2.971 -3.572 0.049
H 4.435 -1.667 0.582
H 3.258 -1.803 1.696
H 1.352 -0.226 0.038